## Bond dissociation enthalpies (computed, gas phase, 298.15 K, some bonds left out, ±2 kJ/mol)

### NC(C(=O)O)C1CCC1

bond: radicals formed | bond dissociation enthalpy (kJ/mol)
C-C: N[CH]C(=O)O + [CH]1CCC1 | 298
C-N: amino radical ([NH2]) + O=C(O)[CH]C1CCC1 | 333
C-H: N[C](C(=O)O)C1CCC1 + hydrogen atom ([H]) | 335
C-C: N[CH]C1CCC1 + O=[C]O | 357
C-H: NC([C]1CCC1)C(=O)O + hydrogen atom ([H]) | 412
C-H: NC(C(=O)O)C1[CH]CC1 + hydrogen atom ([H]) | 419
C-H: NC(C(=O)O)C1C[CH]C1 + hydrogen atom ([H]) | 419
N-H: [NH]C(C(=O)O)C1CCC1 + hydrogen atom ([H]) | 424
C-O: NC([C]=O)C1CCC1 + hydroxyl radical ([OH]) | 455

### O=c1ccn(C2CO2)cc1

C-N: O=C1C=C[N]C=C1 + [CH]1CO1 | 341
C-H: O=c1ccn([C]2CO2)cc1 + hydrogen atom ([H]) | 420
C-H: O=c1ccn(C2[CH]O2)cc1 + hydrogen atom ([H]) | 427
C-H: O=c1c[c]n(C2CO2)cc1 + hydrogen atom ([H]) | 468
C-H: O=c1[c]cn(C2CO2)cc1 + hydrogen atom ([H]) | 485

### COC(=O)CC(=O)CCN

C-C: [CH2]C(=O)CC(=O)OC + [CH2]N | 327
C-C: [CH2]C(=O)OC + NCC[C]=O | 330
C-C: CO[C]=O + [CH2]C(=O)CCN | 361
C-C: COC(=O)C[C]=O + [CH2]CN | 362
C-N: [CH2]CC(=O)CC(=O)OC + amino radical ([NH2]) | 364
C-O: methyl radical ([CH3]) + NCCC(=O)CC([O])=O | 372
C-H: COC(=O)CC(=O)C[CH]N + hydrogen atom ([H]) | 387
C-H: COC(=O)[CH]C(=O)CCN + hydrogen atom ([H]) | 388
C-H: COC(=O)CC(=O)[CH]CN + hydrogen atom ([H]) | 393
C-O: methoxy radical (C[O]) + NCCC(=O)C[C]=O | 419
N-H: COC(=O)CC(=O)CC[NH] + hydrogen atom ([H]) | 422

### COCC=CCCN

C-C: [CH2]C=CCOC + [CH2]N | 286
C-O: methoxy radical (C[O]) + [CH2]C=CCCN | 295
C-H: CO[CH]C=CCCN + hydrogen atom ([H]) | 338
C-O: methyl radical ([CH3]) + NCCC=CC[O] | 350
C-N: [CH2]CC=CCOC + amino radical ([NH2]) | 361
C-H: COCC=C[CH]CN + hydrogen atom ([H]) | 363
C-H: COCC=CC[CH]N + hydrogen atom ([H]) | 384
C-H: [CH2]OCC=CCCN + hydrogen atom ([H]) | 401
C-C: [CH2]OC + [CH]=CCCN | 407
N-H: COCC=CCC[NH] + hydrogen atom ([H]) | 419
C-C: [CH]=CCOC + [CH2]CN | 426
C-H: COCC=[C]CCN + hydrogen atom ([H]) | 451
C-H: COC[C]=CCCN + hydrogen atom ([H]) | 459

### C#CCNC(=O)CO

C-H: C#C[CH]NC(=O)CO + hydrogen atom ([H]) | 346
C-N: C#C[CH2] + [NH]C(=O)CO | 348
C-H: C#CCNC(=O)[CH]O + hydrogen atom ([H]) | 356
C-C: C#CCN[C]=O + [CH2]O | 360
C-O: C#CCNC([CH2])=O + hydroxyl radical ([OH]) | 384
C-N: C#CC[NH] + O=[C]CO | 413
O-H: C#CCNC(=O)C[O] + hydrogen atom ([H]) | 442
N-H: C#CC[N]C(=O)CO + hydrogen atom ([H]) | 456
C-C: [C]#C + [CH2]NC(=O)CO | 487
C-H: [C]#CCNC(=O)CO + hydrogen atom ([H]) | 560

### C=Cc1cccc(C(=O)OCN(C)C)c1

C-N: C=Cc1cccc(C(=O)OC[N]C)c1 + methyl radical ([CH3]) | 342
C-N: [CH2]OC(=O)c1cccc(C=C)c1 + C[N]C | 349
C-O: C=Cc1cccc(C([O])=O)c1 + [CH2]N(C)C | 358
C-H: [CH2]N(C)COC(=O)c1cccc(C=C)c1 + hydrogen atom ([H]) | 393
C-H: C=Cc1cccc(C(=O)O[CH]N(C)C)c1 + hydrogen atom ([H]) | 401
C-O: C=Cc1cccc([C]=O)c1 + CN(C)C[O] | 419
C-H: C=[C]c1cccc(C(=O)OCN(C)C)c1 + hydrogen atom ([H]) | 434
C-C: C=Cc1c[c]ccc1 + CN(C)CO[C]=O | 442
C-H: [CH]=Cc1cccc(C(=O)OCN(C)C)c1 + hydrogen atom ([H]) | 464
C-H: C=Cc1[c]c(C(=O)OCN(C)C)ccc1 + hydrogen atom ([H]) | 472
C-H: C=Cc1c[c]cc(C(=O)OCN(C)C)c1 + hydrogen atom ([H]) | 472
C-H: C=Cc1[c]ccc(C(=O)OCN(C)C)c1 + hydrogen atom ([H]) | 473
C-H: C=Cc1cc[c]c(C(=O)OCN(C)C)c1 + hydrogen atom ([H]) | 476
C-C: vinyl radical ([CH]=C) + CN(C)COC(=O)c1c[c]ccc1 | 485

### Nc1ccnc(Cl)n1

C-Cl: Nc1ccn[c]n1 + chlorine atom ([Cl]) | 391
N-H: [NH]c1ccnc(Cl)n1 + hydrogen atom ([H]) | 424
C-H: Nc1c[c]nc(Cl)n1 + hydrogen atom ([H]) | 453
C-N: amino radical ([NH2]) + Clc1n[c]ccn1 | 456
C-H: Nc1[c]cnc(Cl)n1 + hydrogen atom ([H]) | 482